**Isomers, calculated (gas phase, 298.15 K)**

C8H12N2 (±0.02 eV):

isomer	ΔH relative to the lowest isomer listed (eV)
CC(C)c1cncc(N)c1	0.000
CC(C)c1ccncc1N	0.002
CCc1cncc(CN)c1	0.256
Cc1cncc(N(C)C)c1	0.631

C7H13NO2 (±0.02 eV):

isomer	ΔH relative to the lowest isomer listed (eV)
CC(=O)CC(C)(C)C(N)=O	0.000
CC(=O)[C@H](C)CCC(N)=O	0.038
O=C(O)CC1CCNCC1	0.240
COC(=O)N1CC[C@H](C)C1	0.390
C=C(C)C[C@H](CO)C(N)=O	0.750
CC(C)(C)[N@]1C[C@H]1C(=O)O	1.256
C1CN[C@H]2COCO[C@H]2C1	1.404
CO/C=C/C(=O)CN(C)C	2.361
C=CO[C@H](/C=C/OC)CN	2.923
CC(C)(C)/C=C/C[N+](=O)[O-]	3.772
O=[N+]([O-])CCCC1CCC1	4.121
COC[C@H](CC1CC1)N=O	4.574

C7H14O2Si (±0.02 eV):

isomer	ΔH relative to the lowest isomer listed (eV)
CC(=O)/C=C/O[Si](C)(C)C	0.000
CC(=O)C(=O)C[Si](C)(C)C	0.597
CC(=O)/C=C(\O)[Si](C)(C)C	0.700
CC(=O)O/C=C/[Si](C)(C)C	0.758
COC(=O)/C=C/[Si](C)(C)C	0.925
C[Si](C)(C)O/C=C\[C@H]1CO1	1.386
CC(C)CC(=O)/C=C(\O)[SiH3]	2.045
C=C[C@H]([SiH3])O/C=C/CCO	3.851

C6H11NOS (±0.018 eV):

isomer	ΔH relative to the lowest isomer listed (eV)
CC(=O)N1CC[C@H](S)C1	0.000
N[C@H]1C[C@@H](S)CCC1=O	0.175
N[C@H]1CCC(=O)[C@H](S)C1	0.194
CSN1CCCCC1=O	0.290
CS[C@H]1CCN(C=O)C1	0.316
NC[C@H]1CC[C@H](S)C1=O	0.350
CS[C@H]1CC[C@@H](N)C1=O	0.394
CC(C)[C@H]1C(=O)N[C@@H]1S	0.428
CC[C@H]1C(=O)N[C@@H]1SC	0.560
CC[C@H]1NC(=O)[C@@H]1SC	0.567
CC(=O)[C@H]1CCN(S)C1	0.952
CSN1CC[C@H](C=O)C1	1.278

C7H14O (±0.008 eV):

isomer	ΔH relative to the lowest isomer listed (eV)
CC[C@H]1CCC[C@H]1O	0.000
CC[C@H]1CCC[C@@H]1O	0.012

C12H17N5O4S2 (±0.04 eV):

isomer	ΔH relative to the lowest isomer listed (eV)
NS(=O)(=O)[C@H]1CC[C@H](/N=N/[C@@H]2CO2)S[C@@H]1NC(=O)c1ccc[nH]1	0.000
CO[C@H]1NCC[C@H]1Cc1c(NS(=O)(=O)c2cnno2)nsc1C	0.725

C13H24N4O3S (±0.013 eV):

isomer	ΔH relative to the lowest isomer listed (eV)
CC(C)[C@]1(/N=N/[C@@]2(C)CCNCCS2)CCO[C@@H]1[N+](=O)[O-]	0.000
CC(C)[C@]1(/N=N/[C@]2(C)CCNCCS2)CCO[C@@H]1[N+](=O)[O-]	0.005
CC(C)[C@]1(/N=N/[C@]2(C)CCNCCS2)CCO[C@H]1[N+](=O)[O-]	0.059
CC(C)[C@]1(/N=N/[C@@]2(C)CCNCCS2)CCO[C@H]1[N+](=O)[O-]	0.099

C6H11FO3S (±0.02 eV):

isomer	ΔH relative to the lowest isomer listed (eV)
CS(=O)(=O)[C@H]1CCC[C@H](F)O1	0.000
OCC[C@H]1S[C@H](F)OC[C@H]1O	0.199
C[S@](=O)CC(=O)C[C@@H](O)CF	0.611